Vibrations (computed, gas phase, harmonic)

NC(=O)[C@H]1CC[C@H](B(O)O)C1=O, C6H10BNO4:

Frequencies (harmonic, cm-1): 35, 55, 82, 129, 146, 230, 247, 268, 362, 389, 403, 432, 489, 528, 548, 577, 591, 618, 635, 686, 735, 758, 761, 858, 898, 926, 961, 992, 1027, 1033, 1097, 1105, 1140, 1142, 1174, 1187, 1230, 1256, 1268, 1300, 1339, 1351, 1380, 1391, 1450, 1501, 1514, 1633, 1749, 1771, 2983, 3018, 3051, 3070, 3127, 3137, 3551, 3698, 3723, 3849
Zero-point energy: 458 kJ/mol
Entropy at 298.15 K (vibrations below 60 cm^-1 counted as 60): 442.8 J/(mol K)
Rotational constants (GHz): 1.954, 0.572, 0.455

NC(=O)[C@H]1CC[C@@H](B(O)O)C1=O, C6H10BNO4:

Frequencies (harmonic, cm-1): 34, 54, 74, 114, 171, 225, 244, 299, 372, 388, 423, 430, 503, 516, 563, 594, 607, 621, 635, 674, 702, 720, 755, 861, 895, 948, 956, 1000, 1027, 1060, 1068, 1098, 1111, 1147, 1174, 1193, 1228, 1255, 1272, 1296, 1338, 1351, 1366, 1389, 1453, 1503, 1517, 1632, 1748, 1770, 3016, 3038, 3054, 3067, 3130, 3141, 3546, 3692, 3767, 3848
Zero-point energy: 459 kJ/mol
Entropy at 298.15 K (vibrations below 60 cm^-1 counted as 60): 442.0 J/(mol K)
Rotational constants (GHz): 1.501, 0.662, 0.564